Relaxed molecules, calculated positions (Å). Atoms in the order of the SMILES, hydrogens last

# C=CCC(=S)C1CC1

{"atoms": ["C", "C", "C", "C", "S", "C", "C", "C", "H", "H", "H", "H", "H", "H", "H", "H", "H", "H"],
 "positions": [[0.942, -2.647, 0.318], [0.376, -1.736, 1.108], [0.92, -0.352, 1.328], [-0.056, 0.68, 0.812], [-0.923, 1.617, 1.823], [-0.17, 0.734, -0.654], [-1.5, 1.082, -1.293], [-0.402, 2.076, -1.328], [1.86, -2.436, -0.214], [0.507, -3.628, 0.192], [-0.544, -1.97, 1.632], [1.866, -0.248, 0.791], [1.09, -0.173, 2.387], [0.446, 0.025, -1.189], [-1.75, 0.552, -2.2], [-2.306, 1.261, -0.598], [-0.474, 2.917, -0.655], [0.118, 2.244, -2.259]]}

Bonds of each atom but hydrogen, with their lengths:
C1: C2 1.332, H9 1.082, H10 1.080
C2: C1 1.332, C3 1.503, H11 1.084
C3: C2 1.503, C4 1.511, H12 1.093, H13 1.087
C4: C3 1.511, S5 1.628, C6 1.471
S5: C4 1.628
C6: C4 1.471, C7 1.516, C8 1.520, H14 1.081
C7: C6 1.516, C8 1.482, H15 1.080, H16 1.079
C8: C6 1.520, C7 1.482, H17 1.080, H18 1.080

Double bonds: C1=C2, C4=S5

# OCC/C=C/C=C/CCl

{"atoms": ["O", "C", "C", "C", "C", "C", "C", "C", "Cl", "H", "H", "H", "H", "H", "H", "H", "H", "H", "H", "H"],
 "positions": [[-0.433, -3.157, -0.176], [0.017, -3.052, 1.161], [-0.378, -1.721, 1.794], [0.284, -0.578, 1.094], [-0.349, 0.283, 0.285], [0.318, 1.357, -0.428], [-0.319, 2.228, -1.221], [0.372, 3.331, -1.933], [0.214, 3.134, -3.714], [-0.138, -2.371, -0.645], [1.103, -3.18, 1.217], [-0.446, -3.875, 1.699], [-1.463, -1.615, 1.74], [-0.091, -1.736, 2.848], [1.359, -0.481, 1.221], [-1.423, 0.194, 0.151], [1.392, 1.445, -0.297], [-1.389, 2.144, -1.372], [1.435, 3.349, -1.711], [-0.063, 4.301, -1.709]]}

Bonds of each atom but hydrogen, with their lengths:
O1: C2 1.415, H10 0.962
C2: O1 1.415, C3 1.526, H11 1.095, H12 1.087
C3: C2 1.526, C4 1.495, H13 1.092, H14 1.092
C4: C3 1.495, C5 1.340, H15 1.087
C5: C4 1.340, C6 1.451, H16 1.086
C6: C5 1.451, C7 1.339, H17 1.086
C7: C6 1.339, C8 1.484, H18 1.084
C8: C7 1.484, Cl9 1.799, H19 1.086, H20 1.086
Cl9: C8 1.799

Double bonds: C4=C5, C6=C7